Geometry, computed (gas phase, Å, at the energy minimum)

CC(=O)C[C@H]1C[C@@H]1[SiH3], C6H12OSi

20
C6H12OSi
H 0.7825 1.3299 -0.8774
C 2.9695 1.0964 0.7676
H -1.5975 1.2588 -1.6703
C -1.0196 -0.7350 -0.8532
C 1.6225 0.4258 0.8609
O 1.4613 -0.6081 1.4691
H 2.8947 2.1402 1.0724
H 3.6880 0.5755 1.3920
H -2.7899 -1.9974 0.7340
H -2.8682 0.5063 -0.6076
H 0.3537 2.1059 0.6252
H -2.5725 -2.9242 -1.4694
H -0.2403 -0.7986 -1.6044
H -1.1726 0.1280 1.1751
C 0.4777 1.1256 0.1535
C -0.8005 0.3434 0.1823
H -0.8444 -3.2961 0.1489
H 3.3102 1.0876 -0.2684
Si -1.8299 -2.3158 -0.3450
C -1.8248 0.5518 -0.8853

Rotational constants (GHz): 3.199, 0.894, 0.750

CC(=O)C[C@H]1C[C@@H]1c1ccc([N+](=O)[O-])cc1, C12H13NO3

29
C12H13NO3
H -1.8471 1.8100 -1.1332
C -1.5921 1.7450 -0.0858
H 2.3232 -2.2436 -1.6807
C 2.3579 -0.3769 -2.7203
C -1.4333 -1.0107 2.6398
H -3.1292 0.1114 2.0232
O 3.6593 -2.0384 -3.6484
C 1.9566 -1.2297 -1.7031
H -1.7871 1.0838 2.5606
H 2.2544 1.5594 -3.6172
H -1.8040 -0.4487 -0.1142
H -2.9236 -1.3289 4.1442
H 0.7456 -1.3865 0.0657
O 3.6117 -0.1127 -4.6373
N 3.2788 -0.8808 -3.7459
H -1.5365 -0.4021 4.6866
C -1.5839 0.3795 0.5456
H -1.9163 2.5809 0.5172
C 1.0454 1.4012 -1.8314
C -1.8389 -1.2495 4.0706
C -2.0405 0.2029 1.9623
H -1.3744 -2.1575 4.4409
C -0.2883 1.0812 0.2704
C 0.6232 0.5717 -0.7920
C 1.9175 0.9344 -2.8056
O -0.6649 -1.7473 2.0607
C 1.0844 -0.7460 -0.7378
H 0.2176 1.4784 1.1435
H 0.6846 2.4196 -1.8784

Rotational constants (GHz): 1.309, 0.225, 0.196

CC(=O)N[C@H]1C[C@H]1C#N, C6H8N2O

17
C6H8N2O
H -0.4906 -0.2309 -3.4366
C -0.8261 -0.2179 -1.3440
H 0.1632 1.2829 -0.3359
H 0.3345 0.2272 3.0799
N 2.6482 1.4469 1.2234
H 0.2608 1.1604 -2.6212
H -1.4900 1.1035 -2.8678
H 1.0690 -1.6542 0.7180
H -0.0566 -2.0520 2.1079
C -0.6072 0.5050 -2.6478
C 0.6184 0.0614 2.0528
C -0.4968 -0.1551 1.0533
C 0.3621 -1.3050 1.4534
H -1.5026 -0.1240 1.4480
O -1.4300 -1.2695 -1.2593
C 1.7608 0.8160 1.6161
N -0.3171 0.4053 -0.2401

Rotational constants (GHz): 2.933, 1.093, 0.861